## Computed effects of one substituent (isolated molecules, 298.15 K, ±0.02 eV)

### Bond dissociation enthalpy

{"substituent": "H", "molecule": "O=CCc1ccncc1", "product": "O=C[CH]c1ccncc1 + [H]", "bond_dissociation_enthalpy_ev": 3.647}
{"substituent": "hydroxymethyl", "molecule": "O=C(CO)Cc1ccncc1", "product": "O=C([CH]c1ccncc1)CO + [H]", "bond_dissociation_enthalpy_ev": 3.676}
{"substituent": "chloro", "molecule": "O=C(Cl)Cc1ccncc1", "product": "O=C(Cl)[CH]c1ccncc1 + [H]", "bond_dissociation_enthalpy_ev": 3.695}
{"substituent": "mercapto", "molecule": "O=C(S)Cc1ccncc1", "product": "O=C(S)[CH]c1ccncc1 + [H]", "bond_dissociation_enthalpy_ev": 3.697}
{"substituent": "trimethylsilyl", "molecule": "C[Si](C)(C)C(=O)Cc1ccncc1", "product": "C[Si](C)(C)C(=O)[CH]c1ccncc1 + [H]", "bond_dissociation_enthalpy_ev": 3.707}
{"substituent": "4-methylphenyl", "molecule": "Cc1ccc(C(=O)Cc2ccncc2)cc1", "product": "Cc1ccc(C(=O)[CH]c2ccncc2)cc1 + [H]", "bond_dissociation_enthalpy_ev": 3.717}
{"substituent": "phenoxy", "molecule": "O=C(Cc1ccncc1)Oc1ccccc1", "product": "O=C([CH]c1ccncc1)Oc1ccccc1 + [H]", "bond_dissociation_enthalpy_ev": 3.719}

{"substituent": "methylsulfonyl", "molecule": "CC(C)(CS)S(C)(=O)=O", "product": "CC(C)([CH]S)S(C)(=O)=O + [H]", "bond_dissociation_enthalpy_ev": 3.946}
{"substituent": "dimethylamino", "molecule": "CN(C)C(C)(C)CS", "product": "CN(C)C(C)(C)[CH]S + [H]", "bond_dissociation_enthalpy_ev": 3.975}
{"substituent": "methylthio", "molecule": "CSC(C)(C)CS", "product": "CSC(C)(C)[CH]S + [H]", "bond_dissociation_enthalpy_ev": 3.979}
{"substituent": "methoxy", "molecule": "COC(C)(C)CS", "product": "COC(C)(C)[CH]S + [H]", "bond_dissociation_enthalpy_ev": 3.993}
{"substituent": "bromo", "molecule": "CC(C)(Br)CS", "product": "CC(C)(Br)[CH]S + [H]", "bond_dissociation_enthalpy_ev": 4.005}
{"substituent": "amino", "molecule": "CC(C)(N)CS", "product": "CC(C)(N)[CH]S + [H]", "bond_dissociation_enthalpy_ev": 4.047}
{"substituent": "tert-butyl", "molecule": "CC(C)(C)C(C)(C)CS", "product": "CC(C)(C)C(C)(C)[CH]S + [H]", "bond_dissociation_enthalpy_ev": 4.055}
{"substituent": "mercapto", "molecule": "CC(C)(S)CS", "product": "CC(C)(S)[CH]S + [H]", "bond_dissociation_enthalpy_ev": 4.055}
{"substituent": "phenyl", "molecule": "CC(C)(CS)c1ccccc1", "product": "CC(C)([CH]S)c1ccccc1 + [H]", "bond_dissociation_enthalpy_ev": 4.065}
{"substituent": "vinyl", "molecule": "C=CC(C)(C)CS", "product": "C=CC(C)(C)[CH]S + [H]", "bond_dissociation_enthalpy_ev": 4.070}
{"substituent": "chloro", "molecule": "CC(C)(Cl)CS", "product": "CC(C)(Cl)[CH]S + [H]", "bond_dissociation_enthalpy_ev": 4.070}
{"substituent": "H", "molecule": "CC(C)CS", "product": "CC(C)[CH]S + [H]", "bond_dissociation_enthalpy_ev": 4.080}
{"substituent": "cyclopropyl", "molecule": "CC(C)(CS)C1CC1", "product": "CC(C)([CH]S)C1CC1 + [H]", "bond_dissociation_enthalpy_ev": 4.084}
{"substituent": "formyl", "molecule": "CC(C)(C=O)CS", "product": "CC(C)([CH]S)C=O + [H]", "bond_dissociation_enthalpy_ev": 4.085}
{"substituent": "carbamoyl", "molecule": "CC(C)(CS)C(N)=O", "product": "CC(C)([CH]S)C(N)=O + [H]", "bond_dissociation_enthalpy_ev": 4.088}
{"substituent": "fluoro", "molecule": "CC(C)(F)CS", "product": "CC(C)(F)[CH]S + [H]", "bond_dissociation_enthalpy_ev": 4.088}
{"substituent": "nitro", "molecule": "CC(C)(CS)[N+](=O)[O-]", "product": "CC(C)([CH]S)[N+](=O)[O-] + [H]", "bond_dissociation_enthalpy_ev": 4.089}
{"substituent": "hydroxymethyl", "molecule": "CC(C)(CO)CS", "product": "CC(C)([CH]S)CO + [H]", "bond_dissociation_enthalpy_ev": 4.091}
{"substituent": "isopropyl", "molecule": "CC(C)C(C)(C)CS", "product": "CC(C)C(C)(C)[CH]S + [H]", "bond_dissociation_enthalpy_ev": 4.092}
{"substituent": "acetyl", "molecule": "CC(=O)C(C)(C)CS", "product": "CC(=O)C(C)(C)[CH]S + [H]", "bond_dissociation_enthalpy_ev": 4.093}
{"substituent": "acetoxy", "molecule": "CC(=O)OC(C)(C)CS", "product": "CC(=O)OC(C)(C)[CH]S + [H]", "bond_dissociation_enthalpy_ev": 4.099}
{"substituent": "ethynyl", "molecule": "C#CC(C)(C)CS", "product": "C#CC(C)(C)[CH]S + [H]", "bond_dissociation_enthalpy_ev": 4.101}
{"substituent": "ethyl", "molecule": "CCC(C)(C)CS", "product": "CCC(C)(C)[CH]S + [H]", "bond_dissociation_enthalpy_ev": 4.102}
{"substituent": "carboxy", "molecule": "CC(C)(CS)C(=O)O", "product": "CC(C)([CH]S)C(=O)O + [H]", "bond_dissociation_enthalpy_ev": 4.104}
{"substituent": "cyano", "molecule": "CC(C)(C#N)CS", "product": "CC(C)(C#N)[CH]S + [H]", "bond_dissociation_enthalpy_ev": 4.107}
{"substituent": "benzyl", "molecule": "CC(C)(CS)Cc1ccccc1", "product": "CC(C)([CH]S)Cc1ccccc1 + [H]", "bond_dissociation_enthalpy_ev": 4.109}
{"substituent": "methyl", "molecule": "CC(C)(C)CS", "product": "CC(C)(C)[CH]S + [H]", "bond_dissociation_enthalpy_ev": 4.117}
{"substituent": "trifluoromethyl", "molecule": "CC(C)(CS)C(F)(F)F", "product": "CC(C)([CH]S)C(F)(F)F + [H]", "bond_dissociation_enthalpy_ev": 4.121}
{"substituent": "aminomethyl", "molecule": "CC(C)(CN)CS", "product": "CC(C)([CH]S)CN + [H]", "bond_dissociation_enthalpy_ev": 4.122}
{"substituent": "methoxycarbonyl", "molecule": "COC(=O)C(C)(C)CS", "product": "COC(=O)C(C)(C)[CH]S + [H]", "bond_dissociation_enthalpy_ev": 4.154}
{"substituent": "hydroxy", "molecule": "CC(C)(O)CS", "product": "CC(C)(O)[CH]S + [H]", "bond_dissociation_enthalpy_ev": 4.156}
{"substituent": "acetamido", "molecule": "CC(=O)NC(C)(C)CS", "product": "CC(=O)NC(C)(C)[CH]S + [H]", "bond_dissociation_enthalpy_ev": 4.173}

### Proton affinity

{"substituent": "cyano", "molecule": "N#CN1CC(Cc2ccccc2)CC1=O", "product": "N#CN1CC(Cc2ccccc2)CC1=[OH+]", "proton_affinity_ev": 8.691}
{"substituent": "trifluoromethyl", "molecule": "O=C1CC(Cc2ccccc2)CN1C(F)(F)F", "product": "[OH+]=C1CC(Cc2ccccc2)CN1C(F)(F)F", "proton_affinity_ev": 8.972}
{"substituent": "nitro", "molecule": "O=C1CC(Cc2ccccc2)CN1[N+](=O)[O-]", "product": "O=[N+]([O-])N1CC(Cc2ccccc2)CC1=[OH+]", "proton_affinity_ev": 9.058}
{"substituent": "carboxy", "molecule": "O=C(O)N1CC(Cc2ccccc2)CC1=O", "product": "O=C(O)N1CC(Cc2ccccc2)CC1=[OH+]", "proton_affinity_ev": 9.074}
{"substituent": "fluoro", "molecule": "O=C1CC(Cc2ccccc2)CN1F", "product": "[OH+]=C1CC(Cc2ccccc2)CN1F", "proton_affinity_ev": 9.091}
{"substituent": "methylsulfonyl", "molecule": "CS(=O)(=O)N1CC(Cc2ccccc2)CC1=O", "product": "CS(=O)(=O)N1CC(Cc2ccccc2)CC1=[OH+]", "proton_affinity_ev": 9.147}
{"substituent": "formyl", "molecule": "O=CN1CC(Cc2ccccc2)CC1=O", "product": "O=CN1CC(Cc2ccccc2)CC1=[OH+]", "proton_affinity_ev": 9.148}
{"substituent": "chloro", "molecule": "O=C1CC(Cc2ccccc2)CN1Cl", "product": "[OH+]=C1CC(Cc2ccccc2)CN1Cl", "proton_affinity_ev": 9.155}
{"substituent": "ethynyl", "molecule": "C#CN1CC(Cc2ccccc2)CC1=O", "product": "C#CN1CC(Cc2ccccc2)CC1=[OH+]", "proton_affinity_ev": 9.303}
{"substituent": "acetyl", "molecule": "CC(=O)N1CC(Cc2ccccc2)CC1=O", "product": "CC(=O)N1CC(Cc2ccccc2)CC1=[OH+]", "proton_affinity_ev": 9.320}
{"substituent": "acetoxy", "molecule": "CC(=O)ON1CC(Cc2ccccc2)CC1=O", "product": "CC(=O)ON1CC(Cc2ccccc2)CC1=[OH+]", "proton_affinity_ev": 9.323}
{"substituent": "bromo", "molecule": "O=C1CC(Cc2ccccc2)CN1Br", "product": "[OH+]=C1CC(Cc2ccccc2)CN1Br", "proton_affinity_ev": 9.342}
{"substituent": "carbamoyl", "molecule": "NC(=O)N1CC(Cc2ccccc2)CC1=O", "product": "NC(=O)N1CC(Cc2ccccc2)CC1=[OH+]", "proton_affinity_ev": 9.385}
{"substituent": "hydroxy", "molecule": "O=C1CC(Cc2ccccc2)CN1O", "product": "ON1CC(Cc2ccccc2)CC1=[OH+]", "proton_affinity_ev": 9.427}
{"substituent": "vinyl", "molecule": "C=CN1CC(Cc2ccccc2)CC1=O", "product": "C=CN1CC(Cc2ccccc2)CC1=[OH+]", "proton_affinity_ev": 9.432}
{"substituent": "H", "molecule": "O=C1CC(Cc2ccccc2)CN1", "product": "[OH+]=C1CC(Cc2ccccc2)CN1", "proton_affinity_ev": 9.435}
{"substituent": "methoxy", "molecule": "CON1CC(Cc2ccccc2)CC1=O", "product": "CON1CC(Cc2ccccc2)CC1=[OH+]", "proton_affinity_ev": 9.498}
{"substituent": "mercapto", "molecule": "O=C1CC(Cc2ccccc2)CN1S", "product": "[OH+]=C1CC(Cc2ccccc2)CN1S", "proton_affinity_ev": 9.527}
{"substituent": "hydroxymethyl", "molecule": "O=C1CC(Cc2ccccc2)CN1CO", "product": "OCN1CC(Cc2ccccc2)CC1=[OH+]", "proton_affinity_ev": 9.556}
{"substituent": "methylthio", "molecule": "CSN1CC(Cc2ccccc2)CC1=O", "product": "CSN1CC(Cc2ccccc2)CC1=[OH+]", "proton_affinity_ev": 9.628}
{"substituent": "methyl", "molecule": "CN1CC(Cc2ccccc2)CC1=O", "product": "CN1CC(Cc2ccccc2)CC1=[OH+]", "proton_affinity_ev": 9.648}
{"substituent": "isopropyl", "molecule": "CC(C)N1CC(Cc2ccccc2)CC1=O", "product": "CC(C)N1CC(Cc2ccccc2)CC1=[OH+]", "proton_affinity_ev": 9.665}
{"substituent": "methoxycarbonyl", "molecule": "COC(=O)N1CC(Cc2ccccc2)CC1=O", "product": "COC(=O)N1CC(Cc2ccccc2)CC1=[OH+]", "proton_affinity_ev": 9.679}
{"substituent": "ethyl", "molecule": "CCN1CC(Cc2ccccc2)CC1=O", "product": "CCN1CC(Cc2ccccc2)CC1=[OH+]", "proton_affinity_ev": 9.691}
{"substituent": "amino", "molecule": "NN1CC(Cc2ccccc2)CC1=O", "product": "NN1CC(Cc2ccccc2)CC1=[OH+]", "proton_affinity_ev": 9.692}
{"substituent": "tert-butyl", "molecule": "CC(C)(C)N1CC(Cc2ccccc2)CC1=O", "product": "CC(C)(C)N1CC(Cc2ccccc2)CC1=[OH+]", "proton_affinity_ev": 9.763}
{"substituent": "cyclopropyl", "molecule": "O=C1CC(Cc2ccccc2)CN1C1CC1", "product": "[OH+]=C1CC(Cc2ccccc2)CN1C1CC1", "proton_affinity_ev": 9.773}
{"substituent": "dimethylamino", "molecule": "CN(C)N1CC(Cc2ccccc2)CC1=O", "product": "CN(C)N1CC(Cc2ccccc2)CC1=[OH+]", "proton_affinity_ev": 9.920}
{"substituent": "aminomethyl", "molecule": "NCN1CC(Cc2ccccc2)CC1=O", "product": "NCN1CC(Cc2ccccc2)CC1=[OH+]", "proton_affinity_ev": 10.004}